Calculated forces (±0.009 eV/Å), one bond to hydrogen stretched or pressed. Atoms in the order of the SMILES, hydrogens last

molecule                            bond     relaxed length (Å)  length (Å)  force on H, away from its neighbour (eV/Å)  energy above the relaxed shape (eV)
CC(C)/C=C\OCO                       C1–H10   1.092               1.004       3.685                                       0.148
O=C(O)[C@@H](CCO)NOC(F)(F)F         O3–H14   0.972               1.070       -3.192                                      0.177
CS(=O)(=O)c1cc([N+](=O)[O-])[nH]n1  C1–H14   1.089               1.001       3.816                                       0.154
C=C[C@@H]1C[C@H]1C(=O)O             C4–H13   1.078               1.186       -2.808                                      0.168
C=C(C)/C=C/C=N\OC(F)(F)F            C3–H15   1.087               0.957       6.446                                       0.369
CN(Cc1ccco1)C(=O)CO                 C5–H18   1.074               1.290       -4.377                                      0.574
C#CCCO[SiH2]C1CC1                   C1–H10   1.061               0.977       4.350                                       0.171
COC(=O)C[C@@](N)(C#N)c1ccccc1       C14–H26  1.081               1.405       -4.774                                      1.042